**Calculated geometry (isolated molecules, Å, at the energy minimum)**

27
C6H12N2O5S2
O -1.6083 -1.8959 -0.6269
H 2.6635 1.0710 1.2156
S -0.7834 -1.5359 0.4804
C 0.0303 0.0392 0.0777
C 1.2818 -0.2802 -0.7657
C -0.9808 1.6703 1.5477
H 0.4685 0.1607 2.2222
N -1.6885 -1.2248 1.8093
N 0.7209 -0.6637 -3.1587
H -0.7452 2.7372 1.5051
O 0.6201 0.7385 -3.1629
S 1.6958 1.9935 1.2900
C 0.9969 -1.1054 -1.9961
H -0.4725 1.8082 -1.0276
H -2.6237 -0.9252 1.5697
O 2.3050 -0.8849 -0.0033
H -1.6592 -2.0168 2.4367
H 0.4754 0.9272 -4.0926
H 1.0754 -2.1828 -1.9275
H -1.5853 0.4547 -1.3665
C -0.9932 0.9455 -0.6021
O -1.8428 1.3264 0.4685
H -1.4983 1.4523 2.4772
H 1.6690 0.6849 -1.0889
O 0.2380 -2.4432 0.9350
C 0.3085 0.8279 1.3816
H 1.9321 -1.6790 0.4022

Structure: NS(=O)(=O)[C@@]1([C@@H](O)/C=N\O)COC[C@@H]1S